## Conformers, computed (isolated molecules, atoms numbered as in the SMILES, hydrogens last, from a machine-learned potential, ±0.1 kcal/mol)

### C=C[C@H]1[C@H](C)[C@@H](S)C[C@H](C)[C@]1(O)N(C=O)C(=O)Nc1ccccc1

conformer: shape | ΔE (kcal/mol)
- 1: C1-C2-C3-C4 -96°; C4-C6-S7-H34 69°; C9-C11-O12-H41 -63°; C9-C11-N13-C14 -102°; C11-N13-C14-O15 179°; C2 on C3 equatorial; C5 on C4 equatorial; S7 on C6 equatorial; C10 on C9 axial; O12 on C11 axial; N13 on C11 equatorial; hydrogen bond O12-H···O17 1.79 Å; hydrogen bond N18-H···O15 1.73 Å | 0.00
- 2: C1-C2-C3-C4 -85°; C4-C6-S7-H34 52°; C9-C11-O12-H41 -63°; C9-C11-N13-C14 -99°; C11-N13-C14-O15 179°; hydrogen bond O12-H···O17 1.78 Å; hydrogen bond N18-H···O15 1.74 Å | 5.03
- 3: C1-C2-C3-C4 122°; C4-C6-S7-H34 -167°; C9-C11-O12-H41 -160°; C9-C11-N13-C14 -49°; C11-N13-C14-O15 -180°; hydrogen bond O12-H···O17 1.66 Å; hydrogen bond N18-H···O15 1.75 Å | 5.13
- 4: C1-C2-C3-C4 118°; C4-C6-S7-H34 61°; C9-C11-O12-H41 -71°; C9-C11-N13-C14 -82°; C11-N13-C14-O15 -176°; hydrogen bond O12-H···O17 1.74 Å; hydrogen bond N18-H···O15 1.76 Å | 5.41
- 5: C1-C2-C3-C4 121°; C4-C6-S7-H34 -46°; C9-C11-O12-H41 -161°; C9-C11-N13-C14 -48°; C11-N13-C14-O15 179°; hydrogen bond O12-H···O17 1.67 Å; hydrogen bond N18-H···O15 1.75 Å | 5.70

### C=C[C@H]1[C@H](C)[C@@H](S)C[C@H](C)[C@@]1(O)N(C=O)C(=O)Nc1ccccc1

- 1: C1-C2-C3-C4 119°; C4-C6-S7-H34 -48°; C9-C11-O12-H41 176°; C9-C11-N13-C14 28°; C11-N13-C14-O15 179°; C2 on C3 axial; C5 on C4 axial; S7 on C6 axial; C10 on C9 equatorial; O12 on C11 axial; N13 on C11 equatorial; hydrogen bond O12-H···O17 1.78 Å; hydrogen bond N18-H···O15 1.73 Å | 0.00
- 2: C1-C2-C3-C4 -28°; C4-C6-S7-H34 64°; C9-C11-O12-H41 177°; C9-C11-N13-C14 30°; C11-N13-C14-O15 180°; hydrogen bond O12-H···O17 1.80 Å; hydrogen bond N18-H···O15 1.76 Å | 2.80
- 3: C1-C2-C3-C4 129°; C4-C6-S7-H34 -167°; C9-C11-O12-H41 47°; C9-C11-N13-C14 -140°; C11-N13-C14-O15 176°; hydrogen bond N18-H···O15 1.77 Å | 4.78
- 4: C1-C2-C3-C4 127°; C4-C6-S7-H34 -48°; C9-C11-O12-H41 164°; C9-C11-N13-C14 49°; C11-N13-C14-O15 -177°; hydrogen bond O12-H···O17 1.70 Å; hydrogen bond N18-H···O15 1.76 Å | 6.18
- 5: C1-C2-C3-C4 127°; C4-C6-S7-H34 68°; C9-C11-O12-H41 165°; C9-C11-N13-C14 49°; C11-N13-C14-O15 -176°; hydrogen bond O12-H···O17 1.70 Å; hydrogen bond N18-H···O15 1.77 Å | 6.53

### CN(C)c1cccc(CCC(N)=O)c1

- 1: C1-N2-C4-C5 -164°; C7-C8-C9-C10 -92°; C8-C9-C10-C11 -65°; C9-C10-C11-N12 123°; C10-C11-N12-H28 -17° | 0.00
- 2: C1-N2-C4-C5 16°; C7-C8-C9-C10 -90°; C8-C9-C10-C11 -66°; C9-C10-C11-N12 128°; C10-C11-N12-H28 -173° | 0.17
- 3: C1-N2-C4-C5 18°; C7-C8-C9-C10 93°; C8-C9-C10-C11 -64°; C9-C10-C11-N12 111°; C10-C11-N12-H28 -19° | 0.70
- 4: C1-N2-C4-C5 -163°; C7-C8-C9-C10 -104°; C8-C9-C10-C11 63°; C9-C10-C11-N12 -98°; C10-C11-N12-H28 166° | 0.71

### COOCCCC[N+](=O)[O-]

- 1: C1-O2-O3-C4 121°; O2-O3-C4-C5 174°; O3-C4-C5-C6 72°; C4-C5-C6-C7 -62°; C5-C6-C7-N8 85° | 0.00
- 2: C1-O2-O3-C4 113°; O2-O3-C4-C5 177°; O3-C4-C5-C6 54°; C4-C5-C6-C7 55°; C5-C6-C7-N8 57° | 0.41
- 3: C1-O2-O3-C4 120°; O2-O3-C4-C5 177°; O3-C4-C5-C6 -64°; C4-C5-C6-C7 179°; C5-C6-C7-N8 60° | 0.48
- 4: C1-O2-O3-C4 114°; O2-O3-C4-C5 179°; O3-C4-C5-C6 63°; C4-C5-C6-C7 -180°; C5-C6-C7-N8 -61° | 0.53
- 5: C1-O2-O3-C4 -123°; O2-O3-C4-C5 -63°; O3-C4-C5-C6 -59°; C4-C5-C6-C7 72°; C5-C6-C7-N8 172° | 0.55

### C#C[C@H](CCF)C(=O)O

- 1: C2-C3-C4-C5 172°; C3-C4-C5-F6 -60°; C2-C3-C7-O8 106°; C3-C7-O9-H16 178° | 0.00
- 2: C2-C3-C4-C5 62°; C3-C4-C5-F6 61°; C2-C3-C7-O8 109°; C3-C7-O9-H16 179° | 0.03
- 3: C2-C3-C4-C5 63°; C3-C4-C5-F6 63°; C2-C3-C7-O8 23°; C3-C7-O9-H16 -177° | 0.79
- 4: C2-C3-C4-C5 63°; C3-C4-C5-F6 62°; C2-C3-C7-O8 -122°; C3-C7-O9-H16 179° | 0.86
- 5: C2-C3-C4-C5 171°; C3-C4-C5-F6 -175°; C2-C3-C7-O8 107°; C3-C7-O9-H16 178° | 1.77

### CC(C)(C)[C@H](O)Cc1ccc([N+](=O)[O-])cc1

- 1: C1-C2-C5-O6 -59°; C2-C5-O6-H27 174°; C2-C5-C7-C8 -177°; C5-C7-C8-C9 -94°; C10-C11-N12-O13 -180° | 0.00
- 2: C1-C2-C5-O6 -173°; C2-C5-O6-H27 71°; C2-C5-C7-C8 -167°; C5-C7-C8-C9 91°; C10-C11-N12-O13 179° | 0.44
- 3: C1-C2-C5-O6 53°; C2-C5-O6-H27 57°; C2-C5-C7-C8 60°; C5-C7-C8-C9 -118°; C10-C11-N12-O13 -180° | 2.14
- 4: C1-C2-C5-O6 62°; C2-C5-O6-H27 56°; C2-C5-C7-C8 -77°; C5-C7-C8-C9 -57°; C10-C11-N12-O13 2° | 2.57